Computed positions (Å), displacements from the relaxed shape (Å), forces (kJ/mol/Å, ±0.9) and work on the way back, half of force times distance (kJ/mol), a distorted molecule. Atoms in the order of the SMILES, hydrogens last

## Cc1ccc(C[C@@H](CO)CC(=O)O)cc1

31
positions, displacements, forces, work
C -1.465 -2.528 3.639 0.058 -0.003 0.053 -277.1 -92.9 -558.5 22.7
C -1.261 -1.582 2.373 0.059 0.037 -0.031 -368.2 -544.4 -9.6 20.8
C -1.893 -1.976 1.071 -0.103 0.008 -0.069 608.0 1199.5 -27.2 25.6
C -1.632 -1.102 -0.087 -0.023 0.052 -0.130 -175.4 -180.8 120.4 10.5
C -1.035 0.208 0.155 -0.080 0.134 -0.014 -38.0 -513.7 -336.4 30.5
C -0.623 0.880 -1.105 0.092 -0.061 -0.069 -300.6 500.6 257.6 38.0
C 0.453 0.316 -1.936 0.066 -0.070 0.012 85.7 213.1 -129.7 5.4
C 0.580 1.272 -3.396 0.111 0.102 -0.135 -615.7 -1331.3 197.5 115.4
O 0.352 2.350 -3.049 -0.082 -0.221 0.081 196.5 1830.5 616.2 185.4
C 1.792 0.231 -1.208 0.072 0.029 0.009 -277.8 -555.8 -76.8 18.4
C 2.428 1.313 -0.663 0.090 -0.116 -0.054 174.3 987.3 285.1 57.1
O 2.334 2.621 -0.867 0.156 0.047 0.096 -64.8 -471.5 -115.9 21.7
O 3.195 1.063 0.378 0.031 -0.056 -0.025 227.4 78.2 202.6 1.2
C -0.517 0.366 1.344 -0.024 -0.074 -0.086 236.3 322.3 449.1 34.1
C -0.585 -0.499 2.495 0.087 -0.104 -0.036 164.2 622.4 167.4 28.2
H -1.059 -3.495 3.271 0.066 0.024 -0.118 -47.5 28.8 83.3 6.1
H -0.976 -2.161 4.417 0.051 -0.031 -0.053 211.6 138.0 323.1 5.3
H -2.573 -2.570 3.845 0.010 0.066 0.028 116.8 -30.0 -10.5 0.6
H -2.181 -2.830 1.053 0.124 0.099 0.036 -388.7 -975.5 -79.4 73.8
H -1.976 -1.389 -1.197 0.011 0.070 -0.272 67.4 54.2 264.9 33.8
H -1.675 1.062 -1.557 -0.046 0.037 0.068 196.8 -21.5 -43.6 6.4
H -0.403 1.932 -0.582 0.051 -0.020 0.143 13.0 -142.5 -192.1 12.0
H 0.108 -0.632 -2.158 0.014 -0.003 0.076 -0.9 -229.3 -71.2 2.4
H -0.410 1.002 -3.830 -0.011 0.093 0.037 87.6 -129.1 -103.7 8.4
H 1.362 0.910 -3.800 0.002 0.063 0.016 573.0 -186.7 -340.3 8.0
H 1.155 2.779 -2.370 0.060 -0.038 0.100 -271.2 -147.6 -211.5 15.9
H 1.591 -0.566 -0.370 -0.024 -0.031 0.051 86.3 143.7 -114.7 6.2
H 2.469 -0.258 -1.909 0.001 -0.062 0.000 35.0 -13.1 6.2 -0.4
H 3.665 1.938 0.788 0.111 -0.013 0.085 -201.0 -267.1 -199.7 17.9
H -0.028 1.368 1.573 -0.038 -0.023 0.016 -32.5 -116.4 -49.9 -1.6
H -0.334 0.017 3.596 -0.032 0.104 0.095 -20.4 -169.6 -302.5 22.9

Sum of the work: 832.6 kJ/mol. Energy above the relaxed shape: 830.1 kJ/mol